Geometry, calculated (isolated molecules, Å, at the energy minimum)

C#Cc1nc2c(cc1NC)CCS2, C10H10N2S

23
C10H10N2S
H 1.906 4.210 0.753
H 1.219 -3.075 0.676
C 1.171 3.413 0.811
H -0.091 -2.691 1.804
N -0.501 -2.313 -0.244
H 2.132 1.724 1.797
H 1.360 -0.810 1.002
H -0.204 -4.104 0.741
C -3.158 -1.484 -2.342
C -0.172 1.756 -0.572
C 1.804 2.020 0.801
H 0.560 3.552 1.701
S 0.088 3.501 -0.651
C -2.291 -0.843 -1.796
C -1.234 -0.176 -1.100
C 0.137 -3.075 0.804
C 0.660 -0.268 0.381
C -0.360 -0.947 -0.304
H -1.392 -2.651 -0.566
H -3.929 -2.010 -2.847
C 0.762 1.100 0.237
N -1.145 1.157 -1.230
H 2.677 2.014 0.143

Rotational constants (GHz): 1.284, 0.497, 0.363

NC(=O)N1C[C@@H]1Br, C3H5BrN2O

12
C3H5BrN2O
H -0.547 1.304 -1.546
N -0.177 -0.481 -0.372
O -1.768 0.904 0.591
C -0.899 0.074 0.719
N -0.486 -0.443 1.907
H -0.104 -0.215 -2.496
H 0.032 -1.302 1.898
C -0.059 0.340 -1.572
Br 2.545 -1.018 -1.127
C 1.091 0.133 -0.670
H -1.055 -0.239 2.707
H 1.426 0.944 -0.040

Rotational constants (GHz): 4.892, 0.849, 0.747

OCNCO, C2H7NO2

12
C2H7NO2
O -0.422 -1.452 -1.109
H -0.740 -0.646 1.933
H 1.418 0.733 0.812
H 0.008 1.455 1.610
O 0.151 -0.616 1.580
H 1.178 -0.161 -1.362
H -1.293 0.901 -0.252
N -0.289 0.819 -0.324
C 0.341 0.659 0.946
H -0.300 0.165 -2.287
H -0.138 -1.710 -0.226
C 0.086 -0.148 -1.321

Rotational constants (GHz): 8.144, 4.069, 3.002

COC(=O)CCCCCC(C)=O, C9H16O3

28
C9H16O3
O -1.943 -1.868 -0.215
C -1.001 -1.919 0.737
C 0.875 1.210 -1.626
H 2.871 1.441 -2.326
H -0.250 2.311 1.452
H 1.772 2.675 -2.917
C 0.796 2.119 -0.415
C 0.750 0.404 1.434
H 1.634 0.822 1.923
H -0.946 1.153 0.328
H -2.059 -0.273 1.563
O 0.181 0.222 -1.736
C 1.859 1.612 -2.694
C -1.327 -1.008 1.892
H -0.767 -2.270 -1.867
H 1.111 -0.310 0.691
H 0.547 -1.121 2.924
H 1.698 1.023 -3.591
H 1.815 2.370 -0.105
C -0.005 1.527 0.732
C -1.654 -2.659 -1.374
H -0.384 0.328 3.270
C -0.076 -0.351 2.471
H -2.522 -2.561 -2.016
H 0.355 3.058 -0.766
H -1.812 -1.619 2.656
O -0.022 -2.619 0.670
H -1.495 -3.697 -1.095

Rotational constants (GHz): 1.172, 0.644, 0.474

O=C(CC1CCC1)O/N=C/[C@@H]1CO1, C9H13NO3

26
C9H13NO3
H -3.091 -1.758 -1.762
H -2.984 -1.002 -3.364
H -1.057 -1.334 -0.305
H -4.302 0.955 -2.513
H -0.134 -1.117 -1.776
C -4.072 0.197 -1.767
H -2.952 1.768 -0.559
H -1.591 0.831 -2.397
H -3.073 0.159 0.180
O 4.110 -0.071 3.820
C -3.024 -0.808 -2.294
H 2.732 -1.248 1.796
C -3.011 0.703 -0.764
H 3.778 1.607 2.543
N 1.984 0.551 1.087
C -1.927 0.087 -1.675
C 3.827 0.526 2.550
H 5.984 0.474 2.980
O 1.084 -0.296 0.409
C 0.164 0.401 -0.340
O 0.113 1.590 -0.418
C -0.737 -0.586 -1.034
C 2.790 -0.163 1.766
C 5.108 -0.136 2.806
H -5.001 -0.202 -1.368
H 5.284 -1.125 2.401

Rotational constants (GHz): 3.519, 0.233, 0.230

Cc1c(N)nnnc1/C=N\OCNC(F)(F)F, C7H9F3N6O

26
C7H9F3N6O
H 2.733 1.733 1.582
C 2.617 0.562 -0.096
H 2.951 -0.425 -0.396
N -2.998 -0.492 -2.564
H 3.061 1.324 -0.731
F 1.516 -0.446 2.477
C -1.651 -0.232 -0.591
C -2.497 -0.980 -1.425
C 2.811 -0.164 2.215
H -0.421 -1.550 0.566
O 1.206 0.550 -0.315
N -2.718 0.747 -2.930
N 3.021 0.824 1.252
H -0.720 -0.000 1.325
H -3.357 -2.749 -1.827
F 3.348 0.216 3.372
N -1.918 1.505 -2.225
C -1.174 -0.774 0.715
N 0.743 1.845 -0.086
N -2.899 -2.239 -1.092
H -2.329 -2.772 -0.462
C -0.474 2.005 -0.443
F 3.367 -1.315 1.836
H -2.011 -1.209 1.263
H -0.843 3.015 -0.329
C -1.367 1.019 -1.090

Rotational constants (GHz): 1.027, 0.233, 0.207